## Bonds broken and formed (calculated, isolated molecules, 298.15 K, bond dissociation enthalpies in kJ/mol, ±2 kJ/mol)

C1NC2NCOC2N1 + Cl (hydrogen chloride) → ClC1NC2NCOC2N1 + [H][H] (hydrogen)
Broken: C-H in C1NC2NCOC2N1 384, Cl-H in Cl (hydrogen chloride) 431
Formed: C-Cl in ClC1NC2NCOC2N1 358, H-H in [H][H] (hydrogen) 435
ΔH = 815 - 793 = 22 kJ/mol